## Electron affinities of radicals, calculated (gas phase, 298.15 K, ±0.5 kcal/mol)

radical: anion; electron affinity (kcal/mol)
- C1CCC2C[N]CCC2COC1: C1CCC2C[N-]CCC2COC1; 21.5